Reaction enthalpies from bond strengths (computed, isolated molecules, 298.15 K, bond dissociation enthalpies in kcal/mol, machine-learned potential, ±0.5 kcal/mol)

CC(=O)C#N + chlorine, ClCl → N#CC(=O)Cl + chloromethane, CCl
Broken: C-C in CC(=O)C#N 88.4, Cl-Cl in chlorine, ClCl 57.8
Formed: C-Cl in N#CC(=O)Cl 80.0, C-Cl in chloromethane, CCl 83.6
ΔH = 146.2 - 163.6 = -17.4 kcal/mol

Cc1nnn(CN)n1 + chlorine, ClCl → chloromethane, CCl + NCn1nnc(Cl)n1
Broken: C-C in Cc1nnn(CN)n1 114.7, Cl-Cl in chlorine, ClCl 57.8
Formed: C-Cl in chloromethane, CCl 83.6, C-Cl in NCn1nnc(Cl)n1 101.2
ΔH = 172.5 - 184.8 = -12.3 kcal/mol

C=CCOCC=CCl + hydrogen fluoride, F → C=CCOCF + vinyl chloride, C=CCl
Broken: C-C in C=CCOCC=CCl 98.6, F-H in hydrogen fluoride, F 136.3
Formed: C-F in C=CCOCF 115.9, C-H in vinyl chloride, C=CCl 112.2
ΔH = 234.9 - 228.1 = 6.8 kcal/mol